**Enthalpies of homolysis (computed, isolated molecules, 298.15 K, machine-learned potential, ±0.5 kcal/mol)**

**CC(=O)CC(O)COP(=O)(O)O**

| bond | radicals formed | enthalpy of homolysis (kcal/mol) |
| --- | --- | --- |
| C-C | methyl radical, [CH3] + O=[C]CC(O)COP(=O)(O)O | 87.4 |
| C-C | acetyl radical, C[C]=O + [CH2]C(O)COP(=O)(O)O | 85.8 |
| C-C | [CH2]C(C)=O + O=P(O)(O)OC[CH]O | 80.9 |
| C-O | CC(=O)C[CH]COP(=O)(O)O + hydroxyl radical, [OH] | 96.9 |
| C-C | CC(=O)C[CH]O + [CH2]OP(=O)(O)O | 90.8 |
| C-O | [CH2]C(O)CC(C)=O + [O]P(=O)(O)O | 97.6 |
| O-P | CC(=O)CC(O)C[O] + O=[P](O)O | 115.8 |
| O-P | CC(=O)CC(O)CO[P](=O)O + hydroxyl radical, [OH] | 124.9 |
| C-H | [CH2]C(=O)CC(O)COP(=O)(O)O + hydrogen atom, [H] | 97.3 |
| C-H | CC(=O)[CH]C(O)COP(=O)(O)O + hydrogen atom, [H] | 94.4 |
| C-H | CC(=O)C[C](O)COP(=O)(O)O + hydrogen atom, [H] | 93.6 |
| O-H | CC(=O)CC([O])COP(=O)(O)O + hydrogen atom, [H] | 109.8 |
| C-H | CC(=O)CC(O)[CH]OP(=O)(O)O + hydrogen atom, [H] | 99.1 |
| O-H | CC(=O)CC(O)COP([O])(=O)O + hydrogen atom, [H] | 115.3 |

**NC(=O)C1CCCC(C2CC2)C1**

| bond | radicals formed | enthalpy of homolysis (kcal/mol) |
| --- | --- | --- |
| C-N | amino radical, [NH2] + O=[C]C1CCCC(C2CC2)C1 | 98.2 |
| C-C | N[C]=O + [CH]1CCCC(C2CC2)C1 | 86.3 |
| C-C | NC(=O)C1C[CH]CCC1 + [CH]1CC1 | 98.3 |
| N-H | [NH]C(=O)C1CCCC(C2CC2)C1 + hydrogen atom, [H] | 111.7 |
| C-H | NC(=O)[C]1CCCC(C2CC2)C1 + hydrogen atom, [H] | 92.0 |
| C-H | NC(=O)C1[CH]CCC(C2CC2)C1 + hydrogen atom, [H] | 99.4 |
| C-H | NC(=O)C1C[CH]CC(C2CC2)C1 + hydrogen atom, [H] | 98.8 |
| C-H | NC(=O)C1CC[CH]C(C2CC2)C1 + hydrogen atom, [H] | 99.5 |
| C-H | NC(=O)C1CCC[C](C2CC2)C1 + hydrogen atom, [H] | 96.2 |
| C-H | NC(=O)C1CCCC([C]2CC2)C1 + hydrogen atom, [H] | 106.7 |
| C-H | NC(=O)C1CCCC(C2[CH]C2)C1 + hydrogen atom, [H] | 108.8 |
| C-H | NC(=O)C1[CH]C(C2CC2)CCC1 + hydrogen atom, [H] | 99.1 |

**C#CCNC(=O)OCC(N)=O**

| bond | radicals formed | enthalpy of homolysis (kcal/mol) |
| --- | --- | --- |
| C-C | [C]#C + [CH2]NC(=O)OCC(N)=O | 116.4 |
| C-N | C#C[CH2] + [NH]C(=O)OCC(N)=O | 83.0 |
| C-N | C#CC[NH] + NC(=O)CO[C]=O | 102.3 |
| C-O | C#CCN[C]=O + NC(=O)C[O] | 97.7 |
| C-O | C#CCNC([O])=O + [CH2]C(N)=O | 85.8 |
| C-C | C#CCNC(=O)O[CH2] + N[C]=O | 86.2 |
| C-N | C#CCNC(=O)OC[C]=O + amino radical, [NH2] | 100.3 |
| C-H | [C]#CCNC(=O)OCC(N)=O + hydrogen atom, [H] | 133.5 |
| C-H | C#C[CH]NC(=O)OCC(N)=O + hydrogen atom, [H] | 82.7 |
| N-H | C#CC[N]C(=O)OCC(N)=O + hydrogen atom, [H] | 109.0 |
| C-H | C#CCNC(=O)O[CH]C(N)=O + hydrogen atom, [H] | 93.0 |
| N-H | C#CCNC(=O)OCC([NH])=O + hydrogen atom, [H] | 113.4 |

**CC(C)C1C(=O)NC(=O)C1OC(F)(F)F**

| bond | radicals formed | enthalpy of homolysis (kcal/mol) |
| --- | --- | --- |
| C-C | methyl radical, [CH3] + C[CH]C1C(=O)NC(=O)C1OC(F)(F)F | 88.8 |
| C-C | isopropyl radical, C[CH]C + O=C1[CH]C(OC(F)(F)F)C(=O)N1 | 85.8 |
| C-O | CC(C)C1[CH]C(=O)NC1=O + [O]C(F)(F)F | 87.6 |
| C-O | CC(C)C1C(=O)NC(=O)C1[O] + F[C](F)F | 103.6 |
| C-F | CC(C)C1C(=O)NC(=O)C1O[C](F)F + fluorine atom, [F] | 126.9 |
| C-H | [CH2]C(C)C1C(=O)NC(=O)C1OC(F)(F)F + hydrogen atom, [H] | 102.0 |
| C-H | C[C](C)C1C(=O)NC(=O)C1OC(F)(F)F + hydrogen atom, [H] | 97.3 |
| C-H | CC(C)[C]1C(=O)NC(=O)C1OC(F)(F)F + hydrogen atom, [H] | 93.1 |
| N-H | CC(C)C1C(=O)[N]C(=O)C1OC(F)(F)F + hydrogen atom, [H] | 121.7 |
| C-H | CC(C)C1[C](OC(F)(F)F)C(=O)NC1=O + hydrogen atom, [H] | 92.8 |